Tautomers, calculated (gas phase, 298.15 K, ±3 kJ/mol)

{"tautomer_a": "CC(=O)Nc1cccc(S(=O)(=O)NCBr)c1", "tautomer_b": "CC(O)=Nc1cccc(S(=O)(=O)NCBr)c1", "delta_h_a_to_b_kj_per_mol": 38, "delta_g_a_to_b_kj_per_mol": 40}
{"tautomer_a": "CC(=O)Nc1cccc(S(=O)(=O)NCBr)c1", "tautomer_b": "C=C(O)Nc1cccc(S(=O)(=O)NCBr)c1", "delta_h_a_to_b_kj_per_mol": 98, "delta_g_a_to_b_kj_per_mol": 101}
{"tautomer_a": "CC(=O)Nc1cccc(S(=O)(=O)NCC(=O)O)c1", "tautomer_b": "CC(O)=Nc1cccc(S(=O)(=O)NCC(=O)O)c1", "delta_h_a_to_b_kj_per_mol": 37, "delta_g_a_to_b_kj_per_mol": 40}
{"tautomer_a": "CC(=O)Nc1cccc(S(=O)(=O)NCC(=O)O)c1", "tautomer_b": "C=C(O)Nc1cccc(S(=O)(=O)NC=C(O)O)c1", "delta_h_a_to_b_kj_per_mol": 183, "delta_g_a_to_b_kj_per_mol": 187}
{"tautomer_a": "CC(=O)Nc1cccc(S(=O)(=O)NCC(=O)O)c1", "tautomer_b": "CC(=O)Nc1cccc(S(=O)(=O)NC=C(O)O)c1", "delta_h_a_to_b_kj_per_mol": 82, "delta_g_a_to_b_kj_per_mol": 83}
{"tautomer_a": "CC(=O)Nc1cccc(S(=O)(=O)NCC(=O)O)c1", "tautomer_b": "CC(O)=Nc1cccc(S(=O)(=O)NC=C(O)O)c1", "delta_h_a_to_b_kj_per_mol": 124, "delta_g_a_to_b_kj_per_mol": 128}
{"tautomer_a": "CC(=O)Nc1cccc(S(=O)(=O)NCC2CC2)c1", "tautomer_b": "C=C(O)Nc1cccc(S(=O)(=O)NCC2CC2)c1", "delta_h_a_to_b_kj_per_mol": 101, "delta_g_a_to_b_kj_per_mol": 103}
{"tautomer_a": "CC(=O)Nc1cccc(S(=O)(=O)NCC2CC2)c1", "tautomer_b": "CC(O)=Nc1cccc(S(=O)(=O)NCC2CC2)c1", "delta_h_a_to_b_kj_per_mol": 47, "delta_g_a_to_b_kj_per_mol": 49}
{"tautomer_a": "CC(=O)Nc1cccc(S(=O)(=O)NCCN)c1", "tautomer_b": "CC(O)=Nc1cccc(S(=O)(=O)NCCN)c1", "delta_h_a_to_b_kj_per_mol": 42, "delta_g_a_to_b_kj_per_mol": 46}
{"tautomer_a": "CC(=O)Nc1cccc(S(=O)(=O)NCCN)c1", "tautomer_b": "C=C(O)Nc1cccc(S(=O)(=O)NCCN)c1", "delta_h_a_to_b_kj_per_mol": 95, "delta_g_a_to_b_kj_per_mol": 101}